Bond dissociation enthalpies of C=Cc1cc([N+](=O)[O-])[nH]n1, calculated (isolated molecules, 298.15 K, from a machine-learned potential, ±0.02 eV):

| bond | radicals formed | bond dissociation enthalpy (eV) |
| --- | --- | --- |
| C-C | [CH]=C (vinyl radical) + O=[N+]([O-])c1c[c]n[nH]1 | 5.340 |
| C-H | [CH]=Cc1cc([N+](=O)[O-])[nH]n1 + [H] (hydrogen atom) | 4.841 |
| C-H | C=[C]c1cc([N+](=O)[O-])[nH]n1 + [H] (hydrogen atom) | 4.695 |
| C-H | C=Cc1[c]c([N+](=O)[O-])[nH]n1 + [H] (hydrogen atom) | 5.298 |
| N-H | C=CC1=N[N]C([N+](=O)[O-])=C1 + [H] (hydrogen atom) | 4.493 |
| C-N | C=Cc1c[c][nH]n1 + O=[N+][O-] | 3.298 |